## Computed geometry and vibrations of CC(=O)c1cccc(NC(=O)CC(C)C)c1, C13H17NO2 (gas phase, Å, at the energy minimum)

33
CC(=O)c1cccc(NC(=O)CC(C)C)c1
C 1.753 -1.578 -3.814
C -1.263 -1.547 -0.762
H -1.486 2.430 1.290
H 0.415 0.163 3.635
H -0.746 -2.771 -3.886
C -0.045 -0.884 -0.576
C -0.468 -0.006 1.727
H 0.630 -1.874 -5.619
H 2.377 -2.185 -5.748
C 1.502 -2.293 -5.116
H 1.148 1.244 2.451
H 0.866 3.137 4.167
C -0.715 1.963 3.269
H -1.667 3.732 2.462
C 0.914 -0.912 -1.585
O 2.805 -1.007 -3.606
C -0.541 -2.244 -2.966
O -1.577 -0.481 1.884
H -2.003 -1.529 0.020
C -0.086 2.685 4.453
H -0.738 3.482 4.811
H 1.866 -0.411 -1.463
H -0.081 3.390 1.772
C -1.006 2.932 2.130
C -1.494 -2.218 -1.957
H 0.101 2.002 5.281
H 1.303 -3.350 -4.939
N 0.277 -0.171 0.590
H 1.176 0.277 0.581
H -1.654 1.505 3.587
H -2.437 -2.727 -2.095
C 0.675 -1.587 -2.777
C 0.198 0.831 2.799

Harmonic vibrations (cm^-1): 12, 30, 42, 60, 71, 121, 150, 162, 171, 226, 232, 252, 262, 264, 312, 375, 383, 400, 420, 423, 479, 518, 541, 576, 595, 636, 651, 702, 716, 790, 807, 846, 875, 913, 913, 935, 936, 958, 980, 986, 1007, 1010, 1022, 1047, 1100, 1115, 1122, 1154, 1190, 1202, 1215, 1241, 1272, 1305, 1320, 1336, 1353, 1377, 1392, 1395, 1409, 1424, 1449, 1476, 1478, 1487, 1494, 1502, 1512, 1517, 1524, 1571, 1637, 1655, 1744, 1754, 3024, 3026, 3029, 3048, 3059, 3084, 3096, 3104, 3112, 3115, 3120, 3167, 3181, 3193, 3212, 3256, 3638
Zero-point energy: 729.7 kJ/mol
Entropy at 298.15 K (vibrations below 60 cm^-1 counted as 60): 542.5 J/(mol K)
Rotational constants (GHz): 1.283, 0.206, 0.188